## Reaction thermochemistry (computed, isolated molecules, 298.15 K, ±2 to 5 kJ/mol)

reaction: ΔH (kJ/mol)
O=C(O)c1cccc2cc[nH]c12 + CO (methanol) → COC(=O)c1cccc2cc[nH]c12 + O (water): -20.3
CC(Cl)C1CCC1 → CC=C1CCC1 + Cl (hydrogen chloride): 71.5
O=NOc1ncccc1S + ClCl (chlorine) → O=NOc1nc(Cl)ccc1S + Cl (hydrogen chloride): -124.7
COc1ccc(CC(=O)F)cc1 + ClCl (chlorine) → COc1ccc(CC(=O)F)c(Cl)c1 + Cl (hydrogen chloride): -126.3
CC(C)CC(C)C + ClCl (chlorine) → CC(C)C(Cl)C(C)C + Cl (hydrogen chloride): -130.8
C=CCC1CCC(=O)N1 + C (methane) → C=C (ethylene) + CCC1CCC(=O)N1: 23.8
CC(=O)NC[SiH2]CO + ClCl (chlorine) → CC(=O)NC(Cl)[SiH2]CO + Cl (hydrogen chloride): -119.3
NC(O)(CCCl)OC(F)(F)F + ClCl (chlorine) → NC(O)(OC(F)(F)F)C(Cl)CCl + Cl (hydrogen chloride): -116.0
CCOc1cccc(S(=O)(=O)C2CCCSC2)c1 + O[N+](=O)[O-] (nitric acid) → CCOc1ccc([N+](=O)[O-])c(S(=O)(=O)C2CCCSC2)c1 + O (water): -92.8
BrC1CCCC(c2ccccc2)N1 → C1=CNC(c2ccccc2)CC1 + Br (hydrogen bromide): 80.2
CCC(=O)C(=O)O + [H][H] (hydrogen) → CCC(O)C(=O)O: -79.2
CC(=O)C=CC1CC1Oc1ccccc1 + O[N+](=O)[O-] (nitric acid) → CC(=O)C=CC1CC1Oc1cccc([N+](=O)[O-])c1 + O (water): -129.0